Effects of one substituent (calculated, isolated molecules, 298.15 K, ±0.5 kcal/mol):

**Bond dissociation enthalpy**

| substituent | molecule | product | bond dissociation enthalpy (kcal/mol) |
| --- | --- | --- | --- |
| fluoromethyl | CC(=O)OC(=O)CCF | [CH2]C(=O)OC(=O)CCF + [H] | 97.6 |
| cyanomethyl | CC(=O)OC(=O)CCC#N | [CH2]C(=O)OC(=O)CCC#N + [H] | 97.6 |
| chloromethyl | CC(=O)OC(=O)CCCl | [CH2]C(=O)OC(=O)CCCl + [H] | 97.8 |
| carbamoyl | CC(=O)OC(=O)CC(N)=O | [CH2]C(=O)OC(=O)CC(N)=O + [H] | 98.5 |
| propynyl | CC#CCC(=O)OC(C)=O | [CH2]C(=O)OC(=O)CC#CC + [H] | 98.7 |
| methylthio | CSCC(=O)OC(C)=O | [CH2]C(=O)OC(=O)CSC + [H] | 98.7 |
| methoxy | COCC(=O)OC(C)=O | [CH2]C(=O)OC(=O)COC + [H] | 98.8 |
| hydroxymethyl | CC(=O)OC(=O)CCO | [CH2]C(=O)OC(=O)CCO + [H] | 99.6 |

**Proton affinity**

| substituent | molecule | product | proton affinity (kcal/mol) |
| --- | --- | --- | --- |
| difluoromethyl | Nc1ccc(CNC(=O)CC(F)F)cc1 | Nc1ccc(CNC(=[OH+])CC(F)F)cc1 | 218.5 |
| H | CC(=O)NCc1ccc(N)cc1 | CC(=[OH+])NCc1ccc(N)cc1 | 222.4 |
| cyclopropyl | Nc1ccc(CNC(=O)CC2CC2)cc1 | Nc1ccc(CNC(=[OH+])CC2CC2)cc1 | 223.6 |
| ethyl | CCCC(=O)NCc1ccc(N)cc1 | CCCC(=[OH+])NCc1ccc(N)cc1 | 224.0 |
| tert-butyl | CC(C)(C)CC(=O)NCc1ccc(N)cc1 | CC(C)(C)CC(=[OH+])NCc1ccc(N)cc1 | 224.6 |
| dimethylamino | CN(C)CC(=O)NCc1ccc(N)cc1 | CN(C)CC(=[OH+])NCc1ccc(N)cc1 | 226.8 |